Calculated conformers (isolated molecules, atoms numbered as in the SMILES, hydrogens last, ±0.1 kcal/mol)

**C[Si](C)(C)/N=C\C=C/c1ccc(Cl)cc1**

conformer	shape	relative energy (kcal/mol)
1	C1-Si2-N5-C6 -53°; N5-C6-C7-C8 169°; C7-C8-C9-C10 -38°	0.00
2	C1-Si2-N5-C6 -55°; N5-C6-C7-C8 167°; C7-C8-C9-C10 -38°	0.01

**COC(=O)c1cc(S)[nH]n1**

conformer	shape	relative energy (kcal/mol)
1	C1-O2-C3-O4 0°; O2-C3-C5-C6 0°; C6-C7-S8-H15 93°	0.00
2	C1-O2-C3-O4 0°; O2-C3-C5-C6 180°; C6-C7-S8-H15 1°	1.28
3	C1-O2-C3-O4 0°; O2-C3-C5-C6 -180°; C6-C7-S8-H15 -178°	1.81

**COc1cc(F)n[nH]1**

conformer	shape	relative energy (kcal/mol)
1	C1-O2-C3-C4 0°	0.00
2	C1-O2-C3-C4 180°	2.90

**C/N=C(\CCO)CC(C)C**

conformer	shape	relative energy (kcal/mol)
1	N2-C3-C4-C5 -84°; C3-C4-C5-O6 -176°; C4-C5-O6-H18 180°; N2-C3-C7-C8 14°; C3-C7-C8-C9 -168°	0.00
2	N2-C3-C4-C5 -81°; C3-C4-C5-O6 -177°; C4-C5-O6-H18 180°; N2-C3-C7-C8 -108°; C3-C7-C8-C9 -177°	0.11
3	N2-C3-C4-C5 -91°; C3-C4-C5-O6 -176°; C4-C5-O6-H18 -64°; N2-C3-C7-C8 -103°; C3-C7-C8-C9 -171°	0.55
4	N2-C3-C4-C5 -95°; C3-C4-C5-O6 -177°; C4-C5-O6-H18 179°; N2-C3-C7-C8 -75°; C3-C7-C8-C9 -59°	0.86
5	N2-C3-C4-C5 -98°; C3-C4-C5-O6 60°; C4-C5-O6-H18 -61°; N2-C3-C7-C8 -85°; C3-C7-C8-C9 69°	0.89

**O=[N+]([O-])[C@H]1CCCC[C@H]1C(F)(F)F**

conformer	shape	relative energy (kcal/mol)
1	O1-N2-C4-C5 -62°; C8-C9-C10-F11 61°; N2 on C4 axial; C10 on C9 equatorial	0.00
2	O1-N2-C4-C5 167°; C8-C9-C10-F11 63°; N2 on C4 equatorial; C10 on C9 axial	0.82
3	O1-N2-C4-C5 122°; C8-C9-C10-F11 -58°	4.95
4	O1-N2-C4-C5 -25°; C8-C9-C10-F11 -53°	6.34

**O=[N+]([O-])[C@H]1CCCC[C@@H]1C(F)(F)F**

conformer	shape	relative energy (kcal/mol)
1	O1-N2-C4-C5 -70°; C8-C9-C10-F11 178°; N2 on C4 equatorial; C10 on C9 equatorial	0.00
2	O1-N2-C4-C5 -87°; C8-C9-C10-F11 -56°	4.22